**Conformers, calculated (gas phase, atoms numbered as in the SMILES, hydrogens last, ±0.4 kJ/mol)**

C[C@H](C[Si](C)(C)C)c1ccccc1Sc1cnncn1:

conformer: shape | energy above the lowest (kJ/mol)
1: C1-C2-C3-Si4 168°; C2-C3-Si4-C5 -55°; C1-C2-C8-C9 86°; C12-C13-S14-C15 93°; C13-S14-C15-C16 -13° | 0.0
2: C1-C2-C3-Si4 68°; C2-C3-Si4-C5 -83°; C1-C2-C8-C9 33°; C12-C13-S14-C15 -108°; C13-S14-C15-C16 178° | 2.9
3: C1-C2-C3-Si4 176°; C2-C3-Si4-C5 -50°; C1-C2-C8-C9 -115°; C12-C13-S14-C15 85°; C13-S14-C15-C16 3° | 5.3
4: C1-C2-C3-Si4 -70°; C2-C3-Si4-C5 -76°; C1-C2-C8-C9 33°; C12-C13-S14-C15 85°; C13-S14-C15-C16 -2° | 5.9
5: C1-C2-C3-Si4 177°; C2-C3-Si4-C5 72°; C1-C2-C8-C9 -114°; C12-C13-S14-C15 83°; C13-S14-C15-C16 -176° | 7.2

C[C@H](C[Si](C)(C)C)c1nncs1:

1: C1-C2-C3-Si4 177°; C2-C3-Si4-C5 76°; C1-C2-C8-N9 -125° | 0.0
2: C1-C2-C3-Si4 174°; C2-C3-Si4-C5 70°; C1-C2-C8-N9 74° | 4.2
3: C1-C2-C3-Si4 -74°; C2-C3-Si4-C5 168°; C1-C2-C8-N9 25° | 6.8
4: C1-C2-C3-Si4 69°; C2-C3-Si4-C5 161°; C1-C2-C8-N9 -117° | 8.5

C[C@H](C[Si](C)(C)[C@H]1CCOC1)[C@H]1CCc2ccccc2C1:

1: C1-C2-C3-Si4 176°; C2-C3-Si4-C5 -41°; C3-Si4-C7-C8 66°; C1-C2-C12-C13 -58° | 0.0
2: C1-C2-C3-Si4 162°; C2-C3-Si4-C5 -53°; C3-Si4-C7-C8 52°; C1-C2-C12-C13 -67° | 0.8
3: C1-C2-C3-Si4 68°; C2-C3-Si4-C5 -87°; C3-Si4-C7-C8 -63°; C1-C2-C12-C13 75° | 2.4
4: C1-C2-C3-Si4 66°; C2-C3-Si4-C5 -82°; C3-Si4-C7-C8 166°; C1-C2-C12-C13 74° | 3.2
5: C1-C2-C3-Si4 66°; C2-C3-Si4-C5 38°; C3-Si4-C7-C8 64°; C1-C2-C12-C13 -61° | 3.4

C[C@H](C[Si](C)(C)[C@H]1CCOC1)[C@@H]1CCc2ccccc2C1:

1: C1-C2-C3-Si4 174°; C2-C3-Si4-C5 -38°; C3-Si4-C7-C8 54°; C1-C2-C12-C13 56° | 0.0
2: C1-C2-C3-Si4 168°; C2-C3-Si4-C5 -163°; C3-Si4-C7-C8 -50°; C1-C2-C12-C13 51° | 0.2
3: C1-C2-C3-Si4 173°; C2-C3-Si4-C5 90°; C3-Si4-C7-C8 70°; C1-C2-C12-C13 55° | 5.4
4: C1-C2-C3-Si4 -59°; C2-C3-Si4-C5 93°; C3-Si4-C7-C8 -46°; C1-C2-C12-C13 -68° | 6.4
5: C1-C2-C3-Si4 170°; C2-C3-Si4-C5 -36°; C3-Si4-C7-C8 69°; C1-C2-C12-C13 68° | 9.1

C[C@H](C[Si](C)(C)[C@@H]1CCOC1)[C@@H]1CCc2ccccc2C1:

1: C1-C2-C3-Si4 175°; C2-C3-Si4-C5 -157°; C3-Si4-C7-C8 -66°; C1-C2-C12-C13 55° | 0.0
2: C1-C2-C3-Si4 176°; C2-C3-Si4-C5 84°; C3-Si4-C7-C8 -69°; C1-C2-C12-C13 57° | 0.8
3: C1-C2-C3-Si4 98°; C2-C3-Si4-C5 70°; C3-Si4-C7-C8 176°; C1-C2-C12-C13 -49° | 1.5
4: C1-C2-C3-Si4 68°; C2-C3-Si4-C5 -95°; C3-Si4-C7-C8 51°; C1-C2-C12-C13 -54° | 2.1
5: C1-C2-C3-Si4 60°; C2-C3-Si4-C5 39°; C3-Si4-C7-C8 179°; C1-C2-C12-C13 -64° | 4.7

C[C@H](C[Si](C)(C)CS(N)(=O)=O)c1ccncn1:

1: C1-C2-C3-Si4 177°; C2-C3-Si4-C5 -161°; C3-Si4-C7-S8 -67°; Si4-C7-S8-N9 174°; C7-S8-N9-H32 -110° | 0.0
2: C1-C2-C3-Si4 171°; C2-C3-Si4-C5 -50°; C3-Si4-C7-S8 72°; Si4-C7-S8-N9 -165°; C7-S8-N9-H32 -70° | 0.2
3: C1-C2-C3-Si4 177°; C2-C3-Si4-C5 77°; C3-Si4-C7-S8 78°; Si4-C7-S8-N9 -173°; C7-S8-N9-H32 -119° | 4.1
4: C1-C2-C3-Si4 178°; C2-C3-Si4-C5 76°; C3-Si4-C7-S8 160°; Si4-C7-S8-N9 171°; C7-S8-N9-H32 -115° | 6.1
5: C1-C2-C3-Si4 166°; C2-C3-Si4-C5 156°; C3-Si4-C7-S8 -93°; Si4-C7-S8-N9 -75°; C7-S8-N9-H32 113° | 6.1